Effects of one substituent (computed, isolated molecules, 298.15 K, ±0.02 eV)

Bond dissociation enthalpy:

{"substituent": "mercapto", "molecule": "NCCNC(=O)NCS", "product": "NCCN[C]=O + [NH]CS", "bond_dissociation_enthalpy_ev": 4.025}
{"substituent": "cyclopropyl", "molecule": "NCCNC(=O)NCC1CC1", "product": "NCCN[C]=O + [NH]CC1CC1", "bond_dissociation_enthalpy_ev": 4.031}
{"substituent": "amino", "molecule": "NCCNC(=O)NCN", "product": "NCCN[C]=O + [NH]CN", "bond_dissociation_enthalpy_ev": 4.035}
{"substituent": "methyl", "molecule": "CCNC(=O)NCCN", "product": "CC[NH] + NCCN[C]=O", "bond_dissociation_enthalpy_ev": 4.037}
{"substituent": "ethyl", "molecule": "CCCNC(=O)NCCN", "product": "CCC[NH] + NCCN[C]=O", "bond_dissociation_enthalpy_ev": 4.039}
{"substituent": "H", "molecule": "CNC(=O)NCCN", "product": "C[NH] + NCCN[C]=O", "bond_dissociation_enthalpy_ev": 4.050}
{"substituent": "tert-butyl", "molecule": "CC(C)(C)CNC(=O)NCCN", "product": "CC(C)(C)C[NH] + NCCN[C]=O", "bond_dissociation_enthalpy_ev": 4.053}
{"substituent": "isopropyl", "molecule": "CC(C)CNC(=O)NCCN", "product": "CC(C)C[NH] + NCCN[C]=O", "bond_dissociation_enthalpy_ev": 4.053}
{"substituent": "ethynyl", "molecule": "C#CCNC(=O)NCCN", "product": "C#CC[NH] + NCCN[C]=O", "bond_dissociation_enthalpy_ev": 4.074}
{"substituent": "fluoro", "molecule": "NCCNC(=O)NCF", "product": "NCCN[C]=O + [NH]CF", "bond_dissociation_enthalpy_ev": 4.076}
{"substituent": "methoxycarbonyl", "molecule": "COC(=O)CNC(=O)NCCN", "product": "COC(=O)C[NH] + NCCN[C]=O", "bond_dissociation_enthalpy_ev": 4.080}
{"substituent": "aminomethyl", "molecule": "NCCNC(=O)NCCN", "product": "[NH]CCN + NCCN[C]=O", "bond_dissociation_enthalpy_ev": 4.080}
{"substituent": "benzyl", "molecule": "NCCNC(=O)NCCc1ccccc1", "product": "NCCN[C]=O + [NH]CCc1ccccc1", "bond_dissociation_enthalpy_ev": 4.083}
{"substituent": "vinyl", "molecule": "C=CCNC(=O)NCCN", "product": "C=CC[NH] + NCCN[C]=O", "bond_dissociation_enthalpy_ev": 4.087}
{"substituent": "bromo", "molecule": "NCCNC(=O)NCBr", "product": "NCCN[C]=O + [NH]CBr", "bond_dissociation_enthalpy_ev": 4.095}
{"substituent": "chloro", "molecule": "NCCNC(=O)NCCl", "product": "NCCN[C]=O + [NH]CCl", "bond_dissociation_enthalpy_ev": 4.096}
{"substituent": "methylthio", "molecule": "CSCNC(=O)NCCN", "product": "CSC[NH] + NCCN[C]=O", "bond_dissociation_enthalpy_ev": 4.096}
{"substituent": "phenyl", "molecule": "NCCNC(=O)NCc1ccccc1", "product": "NCCN[C]=O + [NH]Cc1ccccc1", "bond_dissociation_enthalpy_ev": 4.097}
{"substituent": "carbamoyl", "molecule": "NCCNC(=O)NCC(N)=O", "product": "NCCN[C]=O + [NH]CC(N)=O", "bond_dissociation_enthalpy_ev": 4.104}
{"substituent": "acetyl", "molecule": "CC(=O)CNC(=O)NCCN", "product": "CC(=O)C[NH] + NCCN[C]=O", "bond_dissociation_enthalpy_ev": 4.115}
{"substituent": "methoxy", "molecule": "COCNC(=O)NCCN", "product": "COC[NH] + NCCN[C]=O", "bond_dissociation_enthalpy_ev": 4.124}
{"substituent": "dimethylamino", "molecule": "CN(C)CNC(=O)NCCN", "product": "CN(C)C[NH] + NCCN[C]=O", "bond_dissociation_enthalpy_ev": 4.133}
{"substituent": "trifluoromethyl", "molecule": "NCCNC(=O)NCC(F)(F)F", "product": "NCCN[C]=O + [NH]CC(F)(F)F", "bond_dissociation_enthalpy_ev": 4.142}
{"substituent": "cyano", "molecule": "N#CCNC(=O)NCCN", "product": "N#CC[NH] + NCCN[C]=O", "bond_dissociation_enthalpy_ev": 4.146}
{"substituent": "carboxy", "molecule": "NCCNC(=O)NCC(=O)O", "product": "NCCN[C]=O + [NH]CC(=O)O", "bond_dissociation_enthalpy_ev": 4.149}
{"substituent": "formyl", "molecule": "NCCNC(=O)NCC=O", "product": "NCCN[C]=O + [NH]CC=O", "bond_dissociation_enthalpy_ev": 4.150}
{"substituent": "acetoxy", "molecule": "CC(=O)OCNC(=O)NCCN", "product": "CC(=O)OC[NH] + NCCN[C]=O", "bond_dissociation_enthalpy_ev": 4.165}
{"substituent": "hydroxy", "molecule": "NCCNC(=O)NCO", "product": "NCCN[C]=O + [NH]CO", "bond_dissociation_enthalpy_ev": 4.179}
{"substituent": "hydroxymethyl", "molecule": "NCCNC(=O)NCCO", "product": "NCCN[C]=O + [NH]CCO", "bond_dissociation_enthalpy_ev": 4.194}
{"substituent": "nitro", "molecule": "NCCNC(=O)NC[N+](=O)[O-]", "product": "NCCN[C]=O + [NH]C[N+](=O)[O-]", "bond_dissociation_enthalpy_ev": 4.199}
{"substituent": "acetamido", "molecule": "CC(=O)NCNC(=O)NCCN", "product": "CC(=O)NC[NH] + NCCN[C]=O", "bond_dissociation_enthalpy_ev": 4.225}
{"substituent": "methylsulfonyl", "molecule": "CS(=O)(=O)CNC(=O)NCCN", "product": "CS(=O)(=O)C[NH] + NCCN[C]=O", "bond_dissociation_enthalpy_ev": 4.273}

{"substituent": "vinyl", "molecule": "C=CCS(=O)(=O)NCBr", "product": "C=C[CH]S(=O)(=O)NCBr + [H]", "bond_dissociation_enthalpy_ev": 3.861}
{"substituent": "dimethylamino", "molecule": "CN(C)CS(=O)(=O)NCBr", "product": "CN(C)[CH]S(=O)(=O)NCBr + [H]", "bond_dissociation_enthalpy_ev": 3.869}
{"substituent": "amino", "molecule": "NCS(=O)(=O)NCBr", "product": "N[CH]S(=O)(=O)NCBr + [H]", "bond_dissociation_enthalpy_ev": 3.924}
{"substituent": "acetamido", "molecule": "CC(=O)NCS(=O)(=O)NCBr", "product": "CC(=O)N[CH]S(=O)(=O)NCBr + [H]", "bond_dissociation_enthalpy_ev": 3.936}
{"substituent": "ethynyl", "molecule": "C#CCS(=O)(=O)NCBr", "product": "C#C[CH]S(=O)(=O)NCBr + [H]", "bond_dissociation_enthalpy_ev": 3.970}
{"substituent": "phenyl", "molecule": "O=S(=O)(Cc1ccccc1)NCBr", "product": "O=S(=O)([CH]c1ccccc1)NCBr + [H]", "bond_dissociation_enthalpy_ev": 3.984}
{"substituent": "mercapto", "molecule": "O=S(=O)(CS)NCBr", "product": "O=S(=O)([CH]S)NCBr + [H]", "bond_dissociation_enthalpy_ev": 4.039}
{"substituent": "hydroxy", "molecule": "O=S(=O)(CO)NCBr", "product": "O=S(=O)([CH]O)NCBr + [H]", "bond_dissociation_enthalpy_ev": 4.077}
{"substituent": "methylthio", "molecule": "CSCS(=O)(=O)NCBr", "product": "CS[CH]S(=O)(=O)NCBr + [H]", "bond_dissociation_enthalpy_ev": 4.089}
{"substituent": "formyl", "molecule": "O=CCS(=O)(=O)NCBr", "product": "O=C[CH]S(=O)(=O)NCBr + [H]", "bond_dissociation_enthalpy_ev": 4.162}
{"substituent": "methoxy", "molecule": "COCS(=O)(=O)NCBr", "product": "CO[CH]S(=O)(=O)NCBr + [H]", "bond_dissociation_enthalpy_ev": 4.175}
{"substituent": "cyano", "molecule": "N#CCS(=O)(=O)NCBr", "product": "N#C[CH]S(=O)(=O)NCBr + [H]", "bond_dissociation_enthalpy_ev": 4.184}
{"substituent": "cyclopropyl", "molecule": "O=S(=O)(CC1CC1)NCBr", "product": "O=S(=O)([CH]C1CC1)NCBr + [H]", "bond_dissociation_enthalpy_ev": 4.213}
{"substituent": "acetoxy", "molecule": "CC(=O)OCS(=O)(=O)NCBr", "product": "CC(=O)O[CH]S(=O)(=O)NCBr + [H]", "bond_dissociation_enthalpy_ev": 4.230}
{"substituent": "carbamoyl", "molecule": "NC(=O)CS(=O)(=O)NCBr", "product": "NC(=O)[CH]S(=O)(=O)NCBr + [H]", "bond_dissociation_enthalpy_ev": 4.236}
{"substituent": "chloro", "molecule": "O=S(=O)(CCl)NCBr", "product": "O=S(=O)([CH]Cl)NCBr + [H]", "bond_dissociation_enthalpy_ev": 4.245}
{"substituent": "acetyl", "molecule": "CC(=O)CS(=O)(=O)NCBr", "product": "CC(=O)[CH]S(=O)(=O)NCBr + [H]", "bond_dissociation_enthalpy_ev": 4.259}
{"substituent": "tert-butyl", "molecule": "CC(C)(C)CS(=O)(=O)NCBr", "product": "CC(C)(C)[CH]S(=O)(=O)NCBr + [H]", "bond_dissociation_enthalpy_ev": 4.270}
{"substituent": "isopropyl", "molecule": "CC(C)CS(=O)(=O)NCBr", "product": "CC(C)[CH]S(=O)(=O)NCBr + [H]", "bond_dissociation_enthalpy_ev": 4.280}
{"substituent": "methoxycarbonyl", "molecule": "COC(=O)CS(=O)(=O)NCBr", "product": "COC(=O)[CH]S(=O)(=O)NCBr + [H]", "bond_dissociation_enthalpy_ev": 4.280}
{"substituent": "carboxy", "molecule": "O=C(O)CS(=O)(=O)NCBr", "product": "O=C(O)[CH]S(=O)(=O)NCBr + [H]", "bond_dissociation_enthalpy_ev": 4.282}
{"substituent": "bromo", "molecule": "O=S(=O)(CBr)NCBr", "product": "O=S(=O)([CH]Br)NCBr + [H]", "bond_dissociation_enthalpy_ev": 4.289}
{"substituent": "methyl", "molecule": "CCS(=O)(=O)NCBr", "product": "C[CH]S(=O)(=O)NCBr + [H]", "bond_dissociation_enthalpy_ev": 4.325}
{"substituent": "benzyl", "molecule": "O=S(=O)(CCc1ccccc1)NCBr", "product": "O=S(=O)([CH]Cc1ccccc1)NCBr + [H]", "bond_dissociation_enthalpy_ev": 4.336}
{"substituent": "ethyl", "molecule": "CCCS(=O)(=O)NCBr", "product": "CC[CH]S(=O)(=O)NCBr + [H]", "bond_dissociation_enthalpy_ev": 4.337}
{"substituent": "fluoro", "molecule": "O=S(=O)(CF)NCBr", "product": "O=S(=O)([CH]F)NCBr + [H]", "bond_dissociation_enthalpy_ev": 4.360}
{"substituent": "aminomethyl", "molecule": "NCCS(=O)(=O)NCBr", "product": "NC[CH]S(=O)(=O)NCBr + [H]", "bond_dissociation_enthalpy_ev": 4.360}
{"substituent": "nitro", "molecule": "O=[N+]([O-])CS(=O)(=O)NCBr", "product": "O=[N+]([O-])[CH]S(=O)(=O)NCBr + [H]", "bond_dissociation_enthalpy_ev": 4.374}
{"substituent": "hydroxymethyl", "molecule": "O=S(=O)(CCO)NCBr", "product": "O=S(=O)([CH]CO)NCBr + [H]", "bond_dissociation_enthalpy_ev": 4.412}
{"substituent": "methylsulfonyl", "molecule": "CS(=O)(=O)CS(=O)(=O)NCBr", "product": "CS(=O)(=O)[CH]S(=O)(=O)NCBr + [H]", "bond_dissociation_enthalpy_ev": 4.467}
{"substituent": "trifluoromethyl", "molecule": "O=S(=O)(CC(F)(F)F)NCBr", "product": "O=S(=O)([CH]C(F)(F)F)NCBr + [H]", "bond_dissociation_enthalpy_ev": 4.491}
{"substituent": "H", "molecule": "CS(=O)(=O)NCBr", "product": "[CH2]S(=O)(=O)NCBr + [H]", "bond_dissociation_enthalpy_ev": 4.503}

Proton affinity:

{"substituent": "cyano", "molecule": "N#Cc1cnccc1CN", "product": "N#Cc1c[nH+]ccc1CN", "proton_affinity_ev": 9.293}
{"substituent": "nitro", "molecule": "NCc1ccncc1[N+](=O)[O-]", "product": "NCc1cc[nH+]cc1[N+](=O)[O-]", "proton_affinity_ev": 9.365}
{"substituent": "methylsulfonyl", "molecule": "CS(=O)(=O)c1cnccc1CN", "product": "CS(=O)(=O)c1c[nH+]ccc1CN", "proton_affinity_ev": 9.546}
{"substituent": "trifluoromethyl", "molecule": "NCc1ccncc1C(F)(F)F", "product": "NCc1cc[nH+]cc1C(F)(F)F", "proton_affinity_ev": 9.592}
{"substituent": "formyl", "molecule": "NCc1ccncc1C=O", "product": "NCc1cc[nH+]cc1C=O", "proton_affinity_ev": 9.604}
{"substituent": "fluoro", "molecule": "NCc1ccncc1F", "product": "NCc1cc[nH+]cc1F", "proton_affinity_ev": 9.680}
{"substituent": "chloro", "molecule": "NCc1ccncc1Cl", "product": "NCc1cc[nH+]cc1Cl", "proton_affinity_ev": 9.707}
{"substituent": "carboxy", "molecule": "NCc1ccncc1C(=O)O", "product": "NCc1cc[nH+]cc1C(=O)O", "proton_affinity_ev": 9.713}
{"substituent": "bromo", "molecule": "NCc1ccncc1Br", "product": "NCc1cc[nH+]cc1Br", "proton_affinity_ev": 9.723}
{"substituent": "acetyl", "molecule": "CC(=O)c1cnccc1CN", "product": "CC(=O)c1c[nH+]ccc1CN", "proton_affinity_ev": 9.727}
{"substituent": "carbamoyl", "molecule": "NCc1ccncc1C(N)=O", "product": "NCc1cc[nH+]cc1C(N)=O", "proton_affinity_ev": 9.767}
{"substituent": "methoxycarbonyl", "molecule": "COC(=O)c1cnccc1CN", "product": "COC(=O)c1c[nH+]ccc1CN", "proton_affinity_ev": 9.822}
{"substituent": "mercapto", "molecule": "NCc1ccncc1S", "product": "NCc1cc[nH+]cc1S", "proton_affinity_ev": 9.831}
{"substituent": "ethynyl", "molecule": "C#Cc1cnccc1CN", "product": "C#Cc1c[nH+]ccc1CN", "proton_affinity_ev": 9.837}
{"substituent": "acetoxy", "molecule": "CC(=O)Oc1cnccc1CN", "product": "CC(=O)Oc1c[nH+]ccc1CN", "proton_affinity_ev": 9.893}
{"substituent": "H", "molecule": "NCc1ccncc1", "product": "NCc1cc[nH+]cc1", "proton_affinity_ev": 9.925}
{"substituent": "hydroxymethyl", "molecule": "NCc1ccncc1CO", "product": "NCc1cc[nH+]cc1CO", "proton_affinity_ev": 9.939}
{"substituent": "vinyl", "molecule": "C=Cc1cnccc1CN", "product": "C=Cc1c[nH+]ccc1CN", "proton_affinity_ev": 9.991}
{"substituent": "hydroxy", "molecule": "NCc1ccncc1O", "product": "NCc1cc[nH+]cc1O", "proton_affinity_ev": 10.000}
{"substituent": "methoxy", "molecule": "COc1cnccc1CN", "product": "COc1c[nH+]ccc1CN", "proton_affinity_ev": 10.030}
{"substituent": "phenyl", "molecule": "NCc1ccncc1-c1ccccc1", "product": "NCc1cc[nH+]cc1-c1ccccc1", "proton_affinity_ev": 10.066}
{"substituent": "methylthio", "molecule": "CSc1cnccc1CN", "product": "CSc1c[nH+]ccc1CN", "proton_affinity_ev": 10.068}
{"substituent": "ethyl", "molecule": "CCc1cnccc1CN", "product": "CCc1c[nH+]ccc1CN", "proton_affinity_ev": 10.070}
{"substituent": "methyl", "molecule": "Cc1cnccc1CN", "product": "Cc1c[nH+]ccc1CN", "proton_affinity_ev": 10.074}
{"substituent": "acetamido", "molecule": "CC(=O)Nc1cnccc1CN", "product": "CC(=O)Nc1c[nH+]ccc1CN", "proton_affinity_ev": 10.102}
{"substituent": "cyclopropyl", "molecule": "NCc1ccncc1C1CC1", "product": "NCc1cc[nH+]cc1C1CC1", "proton_affinity_ev": 10.103}
{"substituent": "isopropyl", "molecule": "CC(C)c1cnccc1CN", "product": "CC(C)c1c[nH+]ccc1CN", "proton_affinity_ev": 10.105}
{"substituent": "benzyl", "molecule": "NCc1ccncc1Cc1ccccc1", "product": "NCc1cc[nH+]cc1Cc1ccccc1", "proton_affinity_ev": 10.107}
{"substituent": "amino", "molecule": "NCc1ccncc1N", "product": "NCc1cc[nH+]cc1N", "proton_affinity_ev": 10.109}
{"substituent": "tert-butyl", "molecule": "CC(C)(C)c1cnccc1CN", "product": "CC(C)(C)c1c[nH+]ccc1CN", "proton_affinity_ev": 10.135}
{"substituent": "aminomethyl", "molecule": "NCc1ccncc1CN", "product": "NCc1cc[nH+]cc1CN", "proton_affinity_ev": 10.144}
{"substituent": "dimethylamino", "molecule": "CN(C)c1cnccc1CN", "product": "CN(C)c1c[nH+]ccc1CN", "proton_affinity_ev": 10.150}